**Isomers (calculated, gas phase, 298.15 K, ±1.4 kJ/mol)**

**C5H9NO3S**

| isomer | ΔH relative to the lowest isomer listed (kJ/mol) |
| --- | --- |
| CS[C@@H]1C[C@@H]([N+](=O)[O-])CO1 | 353 |
| C[S@@](=O)C(=O)CCC(N)=O | 86 |
| CS(=O)(=O)C/C=C\C(N)=O | 82 |
| N=C(CS)OCCC(=O)O | 37 |
| COC(=O)CC(=O)NCS | 8 |
| COC(=O)CSCC(N)=O | 0 |

**C11H16O2**

| isomer | ΔH relative to the lowest isomer listed (kJ/mol) |
| --- | --- |
| C=C[C@@H](OC/C=C\C1CC1)C(C)=O | 6 |
| C=C[C@@H](OC/C=C/C1CC1)C(C)=O | 0 |